## Calculated geometry and vibrations (isolated molecules, Å, at the energy minimum)

### C=C[C@]1([C@H](O)[C@H]2CC[C@@H](Cl)OC2)CNCS1, C11H18ClNO2S

Harmonic vibrations (cm^-1): 37, 47, 77, 83, 93, 142, 191, 197, 213, 229, 260, 282, 284, 303, 358, 378, 409, 420, 457, 471, 485, 508, 541, 571, 582, 642, 679, 691, 730, 761, 829, 853, 888, 890, 909, 940, 955, 962, 964, 1006, 1009, 1025, 1026, 1048, 1068, 1103, 1122, 1125, 1145, 1157, 1167, 1178, 1216, 1222, 1249, 1277, 1282, 1291, 1316, 1319, 1326, 1336, 1342, 1348, 1366, 1388, 1401, 1412, 1426, 1436, 1442, 1480, 1488, 1491, 1502, 1509, 1515, 1684, 2997, 3028, 3036, 3046, 3060, 3062, 3083, 3096, 3111, 3116, 3120, 3121, 3140, 3152, 3153, 3245, 3503, 3705
Zero-point energy: 7.831 eV
Entropy at 298.15 K (vibrations below 60 cm^-1 counted as 60): 526.3 J/(mol K)
Rotational constants (GHz): 0.934, 0.231, 0.225

34
C11H18ClNO2S
C 0.377 0.772 -0.696
H -0.831 -3.936 -2.837
H -1.919 -0.834 -0.849
C 0.998 2.545 0.991
N 0.594 3.033 2.293
H 1.093 -1.238 -0.636
C -1.099 -2.818 -0.992
C 0.514 1.075 0.816
O 0.196 -2.244 -2.951
H -1.387 3.475 1.848
O -0.630 1.567 -1.284
H -1.391 1.530 -0.689
H -1.048 -1.367 0.587
H 2.080 2.603 0.878
H 2.465 0.104 0.902
C 1.527 0.162 1.450
H 1.315 1.112 -1.154
H -0.562 -0.323 -3.016
C -0.919 -2.911 -2.494
C -0.807 2.748 2.411
H -2.037 -3.294 -0.710
H 0.499 -0.484 3.171
H 0.526 3.156 0.221
Cl -2.434 -2.298 -3.317
H 2.237 -1.101 2.968
C 0.225 -0.711 -1.045
C -1.037 -1.376 -0.503
H 1.101 2.522 3.007
C 1.414 -0.508 2.596
H -1.133 2.734 3.447
S -1.109 1.071 1.658
H 1.199 -0.505 -2.970
C 0.261 -0.871 -2.558
H -0.281 -3.391 -0.547

### C=C[C@]1([C@H](O)[C@@H]2CC[C@@H](Cl)OC2)CNCS1, C11H18ClNO2S

Harmonic vibrations (cm^-1): 36, 49, 77, 81, 84, 125, 155, 185, 214, 225, 254, 275, 282, 293, 327, 376, 391, 420, 448, 486, 490, 525, 540, 572, 615, 641, 678, 683, 717, 736, 826, 853, 887, 897, 928, 945, 948, 957, 978, 985, 1006, 1024, 1027, 1052, 1061, 1104, 1122, 1135, 1141, 1158, 1160, 1176, 1213, 1220, 1249, 1279, 1283, 1300, 1310, 1319, 1327, 1334, 1342, 1351, 1366, 1372, 1401, 1405, 1432, 1438, 1442, 1488, 1489, 1501, 1502, 1508, 1509, 1686, 3003, 3047, 3049, 3052, 3059, 3061, 3083, 3098, 3116, 3117, 3119, 3120, 3146, 3153, 3154, 3246, 3504, 3697
Zero-point energy: 7.826 eV
Entropy at 298.15 K (vibrations below 60 cm^-1 counted as 60): 531.5 J/(mol K)
Rotational constants (GHz): 0.846, 0.263, 0.240

34
C11H18ClNO2S
O 1.174 1.645 -0.832
H -1.687 -1.668 2.925
H -2.230 3.407 2.226
H 0.330 2.104 -0.941
C -0.260 -2.554 -2.713
H 1.876 0.273 0.449
H -0.842 2.045 3.428
H 2.567 -1.093 -1.410
N -0.351 2.662 2.791
H 0.495 -0.937 2.237
H 1.309 1.383 2.781
C 0.653 1.898 2.080
C 1.580 -1.062 -1.872
C 0.516 -0.711 -0.840
C -1.582 -0.773 2.329
C -1.268 3.143 1.797
C -0.378 -0.361 1.938
H -2.477 -0.237 2.047
C 0.917 0.519 -0.022
H -0.844 3.998 1.277
H 1.606 -0.283 -2.634
H 1.249 2.578 1.470
S -1.516 1.781 0.550
H -0.504 -3.069 -3.635
C -0.817 -0.548 -1.568
H -0.944 0.473 -1.922
H 0.431 -1.547 -0.142
H 1.736 -2.510 -3.471
C -0.043 0.872 1.141
O -0.907 -1.343 -2.759
C 1.250 -2.415 -2.499
Cl -0.989 -3.634 -1.420
H 1.604 -3.233 -1.874
H -1.655 -0.804 -0.917

### C=C[C@]1([C@@H](O)c2nc3c(B(O)O)cccc3o2)CCC[C@@H]1C(C)=O, C17H20BNO5

Harmonic vibrations (cm^-1): 21, 41, 44, 60, 65, 79, 86, 110, 129, 144, 153, 190, 193, 197, 218, 249, 272, 278, 285, 301, 314, 320, 347, 373, 394, 429, 448, 464, 505, 520, 526, 544, 553, 565, 588, 598, 604, 625, 666, 691, 703, 722, 736, 774, 786, 800, 811, 834, 874, 896, 911, 924, 944, 951, 956, 963, 981, 990, 1006, 1018, 1028, 1032, 1036, 1045, 1049, 1061, 1088, 1116, 1127, 1136, 1168, 1182, 1197, 1206, 1218, 1242, 1263, 1268, 1276, 1277, 1298, 1314, 1339, 1340, 1345, 1352, 1366, 1373, 1393, 1395, 1397, 1423, 1449, 1460, 1469, 1472, 1483, 1498, 1502, 1518, 1529, 1613, 1644, 1672, 1682, 1754, 3039, 3040, 3048, 3059, 3060, 3079, 3104, 3109, 3110, 3122, 3148, 3159, 3161, 3187, 3202, 3221, 3239, 3709, 3787, 3861
Zero-point energy: 9.690 eV
Entropy at 298.15 K (vibrations below 60 cm^-1 counted as 60): 647.1 J/(mol K)
Rotational constants (GHz): 0.419, 0.167, 0.154

44
C17H20BNO5
H -3.259 -1.641 0.215
C -2.328 -0.183 2.746
C 1.052 -0.369 1.526
C 1.184 3.638 -1.242
H 2.088 -1.833 0.819
C 1.478 3.832 -2.590
H 0.909 4.452 -0.588
H 2.827 -0.358 -5.642
C -0.537 -1.722 2.922
C 1.833 2.769 -3.431
H -3.717 -0.507 -1.086
H -0.290 -3.918 -0.453
O -1.690 0.900 -0.693
B 2.306 0.233 -3.881
H -2.859 0.710 3.075
C -1.324 -0.719 3.759
C -0.352 -1.045 1.546
C 1.267 2.332 -0.803
H -4.215 -0.216 0.598
C -0.425 -1.996 0.379
H 2.137 -1.051 -2.446
H 1.430 4.832 -2.997
H -1.140 -2.623 2.805
C 1.914 1.450 -2.978
H 1.128 0.269 2.407
H -0.677 0.090 4.108
O 2.599 0.458 -5.192
C -3.419 -0.594 -0.045
N 1.593 0.099 -0.862
O 2.361 -1.032 -3.386
H 2.053 2.973 -4.470
H 0.419 -2.015 3.354
H -0.121 -3.838 1.382
C 1.614 1.272 -1.626
C -0.271 -3.319 0.446
C -2.159 0.199 0.180
H -0.952 1.044 1.657
H -0.535 -1.542 -0.600
O 2.090 -1.311 1.629
C 1.249 0.495 0.316
C -1.454 0.085 1.519
H -3.067 -0.957 2.534
O 1.046 1.831 0.455
H -1.789 -1.171 4.633

### C=C[C@]1(C)[C@H](C)[C@@H](CC)N[C@H]2O[C@H]21, C11H19NO

Harmonic vibrations (cm^-1): 74, 82, 94, 144, 184, 203, 215, 239, 245, 270, 287, 310, 341, 366, 390, 425, 447, 476, 494, 558, 581, 600, 684, 731, 767, 791, 834, 852, 868, 928, 938, 940, 980, 991, 1019, 1033, 1043, 1066, 1080, 1103, 1114, 1119, 1149, 1162, 1181, 1212, 1224, 1265, 1295, 1300, 1311, 1333, 1344, 1366, 1383, 1399, 1404, 1406, 1418, 1421, 1457, 1482, 1496, 1501, 1505, 1507, 1511, 1517, 1520, 1529, 1682, 2958, 3024, 3036, 3042, 3044, 3056, 3079, 3107, 3110, 3113, 3116, 3124, 3131, 3132, 3139, 3148, 3149, 3234, 3582
Zero-point energy: 7.780 eV
Entropy at 298.15 K (vibrations below 60 cm^-1 counted as 60): 469.5 J/(mol K)
Rotational constants (GHz): 1.080, 0.714, 0.612

32
C11H19NO
H 1.375 0.187 2.625
H -2.710 1.128 0.262
H 2.763 0.656 1.680
H -1.947 -1.123 1.544
H 2.588 0.983 -0.657
C 2.385 -1.458 1.653
C -0.302 0.267 -2.035
H 0.105 -1.503 0.045
H 3.104 -1.641 2.451
H 1.563 -2.162 1.782
C 1.003 0.379 0.517
C -1.140 0.010 -0.803
H 1.688 0.961 -2.696
C -0.993 -0.616 1.670
H -2.851 -1.273 -0.357
C 1.899 -0.015 1.690
O 0.568 -0.809 -2.425
H -1.678 -1.969 -1.487
H -0.710 2.724 -1.422
C -1.858 1.272 -0.396
C -1.546 2.514 -0.768
N 1.817 0.335 -0.698
H -2.126 3.358 -0.423
C -0.234 -0.510 0.350
H -0.421 -1.180 2.404
H -2.786 -0.698 -2.019
H -0.837 0.727 -2.862
H -1.189 0.372 2.089
H 0.636 1.398 0.705
C -2.179 -1.050 -1.184
C 1.147 0.411 -1.936
H 2.863 -1.676 0.700

### C=C[C@@]1(C)[C@H](C(=O)O)CCS[C@H]1NC(=O)NC1CC1, C13H20N2O3S

Harmonic vibrations (cm^-1): 23, 39, 45, 51, 87, 98, 113, 117, 130, 156, 186, 204, 222, 238, 252, 286, 292, 308, 320, 348, 374, 390, 408, 437, 445, 500, 521, 543, 566, 585, 619, 655, 667, 696, 715, 747, 772, 778, 786, 826, 846, 849, 861, 919, 935, 939, 960, 978, 991, 1011, 1024, 1030, 1052, 1054, 1065, 1086, 1087, 1115, 1142, 1154, 1162, 1187, 1195, 1206, 1211, 1220, 1250, 1254, 1275, 1302, 1321, 1328, 1343, 1358, 1377, 1382, 1405, 1412, 1424, 1450, 1465, 1466, 1475, 1488, 1504, 1511, 1514, 1537, 1689, 1764, 1817, 3023, 3037, 3047, 3054, 3082, 3098, 3107, 3126, 3126, 3145, 3148, 3158, 3158, 3163, 3238, 3240, 3254, 3626, 3626, 3763
Zero-point energy: 8.874 eV
Entropy at 298.15 K (vibrations below 60 cm^-1 counted as 60): 599.0 J/(mol K)
Rotational constants (GHz): 0.501, 0.239, 0.229

39
C13H20N2O3S
C 1.770 -2.392 1.622
O -1.600 2.825 1.880
H -0.561 -0.995 -2.157
H 2.229 2.549 -1.634
H -2.274 3.457 2.163
C -0.146 -0.272 -1.454
C 3.029 -3.070 2.061
C -2.573 -0.306 1.031
C 0.201 -2.376 -0.285
C 1.517 1.882 -1.151
H -1.373 1.842 -2.805
H 0.592 3.396 0.039
C 0.286 2.644 -0.693
H 3.293 -3.009 3.104
H -0.164 3.170 -1.534
H 1.323 -0.708 -0.001
H -2.339 0.373 -2.851
H 0.658 -3.969 0.814
H -2.785 -0.980 -0.926
H 3.272 -4.000 1.570
H 3.431 -0.910 1.719
C -2.293 -0.269 -0.271
O -0.649 -2.947 -0.944
N 0.445 -1.028 -0.370
H 1.213 -1.851 2.379
C -2.026 1.203 -2.216
H 3.403 -1.931 0.199
H -3.291 -1.018 1.410
H -2.905 1.770 -1.925
H -2.109 0.348 1.755
C -1.810 2.626 0.557
N 1.005 -3.047 0.613
H 2.027 1.430 -0.295
H -0.269 1.211 0.799
C 3.110 -1.819 1.233
O -2.691 3.190 -0.037
C -0.755 1.722 -0.036
S 1.129 0.618 -2.384
C -1.317 0.640 -0.979

### C=C[C@]1(C)C[C@H](CC(=O)c2cccn2C=O)C[C@H](S(N)(=O)=O)[C@H]1N, C16H23N3O4S

Harmonic vibrations (cm^-1): 18, 20, 34, 63, 68, 81, 89, 128, 129, 137, 142, 149, 178, 197, 215, 226, 237, 248, 260, 268, 280, 306, 312, 316, 335, 357, 367, 382, 427, 432, 453, 458, 473, 519, 534, 539, 548, 581, 589, 609, 624, 662, 698, 707, 754, 758, 775, 822, 828, 856, 863, 875, 898, 902, 916, 920, 934, 944, 953, 976, 978, 994, 1032, 1038, 1050, 1052, 1065, 1069, 1093, 1103, 1126, 1133, 1144, 1149, 1177, 1190, 1194, 1204, 1214, 1226, 1253, 1265, 1283, 1303, 1317, 1319, 1329, 1339, 1340, 1358, 1377, 1385, 1390, 1399, 1417, 1418, 1430, 1442, 1455, 1460, 1461, 1483, 1484, 1504, 1504, 1520, 1552, 1587, 1660, 1687, 1713, 1777, 3000, 3022, 3027, 3040, 3044, 3058, 3072, 3075, 3087, 3102, 3115, 3120, 3126, 3131, 3155, 3241, 3253, 3266, 3288, 3483, 3494, 3567, 3620
Zero-point energy: 10.551 eV
Entropy at 298.15 K (vibrations below 60 cm^-1 counted as 60): 677.0 J/(mol K)
Rotational constants (GHz): 0.401, 0.100, 0.087

47
C16H23N3O4S
H 2.947 -1.124 -2.039
H -1.570 -4.153 -4.245
N -0.805 4.489 2.432
C -1.278 3.249 1.994
H 2.091 -3.781 -1.363
O -1.858 -4.020 -1.258
H 1.291 0.383 0.900
C -0.630 2.420 0.975
C -2.692 4.090 3.551
H -2.214 -0.463 -1.437
O 0.633 6.255 2.501
C 3.822 -2.012 0.459
H -0.257 -1.291 -2.670
N 1.329 -3.365 -1.885
H -3.057 2.119 2.569
C -0.511 0.224 -0.287
C -0.573 -1.814 -1.765
C 0.621 -2.419 -1.023
S -1.698 -3.088 -2.333
C 2.256 -0.507 -1.465
O 0.405 2.751 0.419
C -1.673 4.985 3.376
H 2.015 -2.586 1.322
C 1.527 -1.319 -0.398
N -0.900 -3.742 -3.609
C 0.657 -0.395 0.472
H 2.834 0.290 -0.997
H -1.817 -1.469 -0.050
O -2.854 -2.457 -2.895
H 0.931 4.648 1.280
C -2.444 2.996 2.682
H -1.619 0.599 1.530
C -1.385 -0.881 -0.866
H 1.564 -0.041 -2.163
H -0.123 0.839 -1.101
H -0.182 -4.380 -3.287
H 1.752 -2.871 -2.663
H 0.204 -3.002 -0.197
C 0.354 5.184 2.032
H 4.411 -2.548 1.189
H 4.360 -1.466 -0.303
H -1.470 5.937 3.831
H -3.522 4.203 4.225
H 0.251 -0.981 1.305
C 2.490 -2.021 0.523
C -1.338 1.127 0.615
H -2.275 1.401 0.120